Electron affinities of radicals (computed, gas phase, 298.15 K, from a machine-learned potential, ±0.02 eV)

radical: anion, electron affinity (eV)
CSC1=N[N]C(C(C)(C)C)=C1: CSc1cc(C(C)(C)C)[n-]n1, 2.664